## Bond dissociation enthalpy by substituent, computed (isolated molecules, 298.15 K, ±0.5 kcal/mol)

{"substituent": "vinyl", "molecule": "C=CCOC(=O)CCF", "product": "C=CCOC(=O)[CH]CF + [H]", "bond_dissociation_enthalpy_kcal_per_mol": 95.9}
{"substituent": "aminomethyl", "molecule": "NCCOC(=O)CCF", "product": "NCCOC(=O)[CH]CF + [H]", "bond_dissociation_enthalpy_kcal_per_mol": 96.0}
{"substituent": "2-oxopropyl", "molecule": "CC(=O)CCOC(=O)CCF", "product": "CC(=O)CCOC(=O)[CH]CF + [H]", "bond_dissociation_enthalpy_kcal_per_mol": 96.4}
{"substituent": "silyl", "molecule": "O=C(CCF)OC[SiH3]", "product": "O=C([CH]CF)OC[SiH3] + [H]", "bond_dissociation_enthalpy_kcal_per_mol": 95.8}
{"substituent": "H", "molecule": "COC(=O)CCF", "product": "COC(=O)[CH]CF + [H]", "bond_dissociation_enthalpy_kcal_per_mol": 95.8}
{"substituent": "cyanomethyl", "molecule": "N#CCCOC(=O)CCF", "product": "N#CCCOC(=O)[CH]CF + [H]", "bond_dissociation_enthalpy_kcal_per_mol": 96.1}

{"substituent": "acetoxy", "molecule": "COc1cccc(S(=O)(=O)NCOC(C)=O)c1", "product": "COc1cccc([S](=O)=O)c1 + CC(=O)OC[NH]", "bond_dissociation_enthalpy_kcal_per_mol": 75.3}
{"substituent": "carboxy", "molecule": "COc1cccc(S(=O)(=O)NCC(=O)O)c1", "product": "COc1cccc([S](=O)=O)c1 + [NH]CC(=O)O", "bond_dissociation_enthalpy_kcal_per_mol": 74.2}
{"substituent": "aminomethyl", "molecule": "COc1cccc(S(=O)(=O)NCCN)c1", "product": "COc1cccc([S](=O)=O)c1 + [NH]CCN", "bond_dissociation_enthalpy_kcal_per_mol": 75.3}
{"substituent": "amino", "molecule": "COc1cccc(S(=O)(=O)NCN)c1", "product": "COc1cccc([S](=O)=O)c1 + [NH]CN", "bond_dissociation_enthalpy_kcal_per_mol": 73.1}
{"substituent": "acetamido", "molecule": "COc1cccc(S(=O)(=O)NCNC(C)=O)c1", "product": "COc1cccc([S](=O)=O)c1 + CC(=O)NC[NH]", "bond_dissociation_enthalpy_kcal_per_mol": 77.4}
{"substituent": "tert-butyl", "molecule": "COc1cccc(S(=O)(=O)NCC(C)(C)C)c1", "product": "COc1cccc([S](=O)=O)c1 + CC(C)(C)C[NH]", "bond_dissociation_enthalpy_kcal_per_mol": 74.3}
{"substituent": "acetyl", "molecule": "COc1cccc(S(=O)(=O)NCC(C)=O)c1", "product": "COc1cccc([S](=O)=O)c1 + CC(=O)C[NH]", "bond_dissociation_enthalpy_kcal_per_mol": 75.3}
{"substituent": "bromo", "molecule": "COc1cccc(S(=O)(=O)NCBr)c1", "product": "COc1cccc([S](=O)=O)c1 + [NH]CBr", "bond_dissociation_enthalpy_kcal_per_mol": 74.5}
{"substituent": "hydroxy", "molecule": "COc1cccc(S(=O)(=O)NCO)c1", "product": "COc1cccc([S](=O)=O)c1 + [NH]CO", "bond_dissociation_enthalpy_kcal_per_mol": 75.7}
{"substituent": "trifluoromethyl", "molecule": "COc1cccc(S(=O)(=O)NCC(F)(F)F)c1", "product": "COc1cccc([S](=O)=O)c1 + [NH]CC(F)(F)F", "bond_dissociation_enthalpy_kcal_per_mol": 73.4}
{"substituent": "methoxy", "molecule": "COCNS(=O)(=O)c1cccc(OC)c1", "product": "COC[NH] + COc1cccc([S](=O)=O)c1", "bond_dissociation_enthalpy_kcal_per_mol": 74.1}
{"substituent": "cyano", "molecule": "COc1cccc(S(=O)(=O)NCC#N)c1", "product": "COc1cccc([S](=O)=O)c1 + N#CC[NH]", "bond_dissociation_enthalpy_kcal_per_mol": 73.8}
{"substituent": "methoxycarbonyl", "molecule": "COC(=O)CNS(=O)(=O)c1cccc(OC)c1", "product": "COC(=O)C[NH] + COc1cccc([S](=O)=O)c1", "bond_dissociation_enthalpy_kcal_per_mol": 75.1}
{"substituent": "isopropyl", "molecule": "COc1cccc(S(=O)(=O)NCC(C)C)c1", "product": "COc1cccc([S](=O)=O)c1 + CC(C)C[NH]", "bond_dissociation_enthalpy_kcal_per_mol": 74.3}
{"substituent": "formyl", "molecule": "COc1cccc(S(=O)(=O)NCC=O)c1", "product": "COc1cccc([S](=O)=O)c1 + [NH]CC=O", "bond_dissociation_enthalpy_kcal_per_mol": 73.7}
{"substituent": "ethynyl", "molecule": "C#CCNS(=O)(=O)c1cccc(OC)c1", "product": "C#CC[NH] + COc1cccc([S](=O)=O)c1", "bond_dissociation_enthalpy_kcal_per_mol": 74.2}
{"substituent": "mercapto", "molecule": "COc1cccc(S(=O)(=O)NCS)c1", "product": "COc1cccc([S](=O)=O)c1 + [NH]CS", "bond_dissociation_enthalpy_kcal_per_mol": 72.6}
{"substituent": "carbamoyl", "molecule": "COc1cccc(S(=O)(=O)NCC(N)=O)c1", "product": "COc1cccc([S](=O)=O)c1 + [NH]CC(N)=O", "bond_dissociation_enthalpy_kcal_per_mol": 73.2}
{"substituent": "nitro", "molecule": "COc1cccc(S(=O)(=O)NC[N+](=O)[O-])c1", "product": "COc1cccc([S](=O)=O)c1 + [NH]C[N+](=O)[O-]", "bond_dissociation_enthalpy_kcal_per_mol": 74.1}
{"substituent": "H", "molecule": "CNS(=O)(=O)c1cccc(OC)c1", "product": "C[NH] + COc1cccc([S](=O)=O)c1", "bond_dissociation_enthalpy_kcal_per_mol": 74.2}

{"substituent": "H", "molecule": "CC(=S)OCCCl", "product": "[CH2]C(=S)OCCCl + [H]", "bond_dissociation_enthalpy_kcal_per_mol": 91.6}
{"substituent": "cyano", "molecule": "N#CCC(=S)OCCCl", "product": "N#C[CH]C(=S)OCCCl + [H]", "bond_dissociation_enthalpy_kcal_per_mol": 85.2}
{"substituent": "4-aminophenyl", "molecule": "Nc1ccc(CC(=S)OCCCl)cc1", "product": "Nc1ccc([CH]C(=S)OCCCl)cc1 + [H]", "bond_dissociation_enthalpy_kcal_per_mol": 78.9}
{"substituent": "allyl", "molecule": "C=CCCC(=S)OCCCl", "product": "C=CC[CH]C(=S)OCCCl + [H]", "bond_dissociation_enthalpy_kcal_per_mol": 88.2}
{"substituent": "methoxymethyl", "molecule": "COCCC(=S)OCCCl", "product": "COC[CH]C(=S)OCCCl + [H]", "bond_dissociation_enthalpy_kcal_per_mol": 88.8}
{"substituent": "tert-butyl", "molecule": "CC(C)(C)CC(=S)OCCCl", "product": "CC(C)(C)[CH]C(=S)OCCCl + [H]", "bond_dissociation_enthalpy_kcal_per_mol": 88.7}
{"substituent": "trifluoromethyl", "molecule": "FC(F)(F)CC(=S)OCCCl", "product": "FC(F)(F)[CH]C(=S)OCCCl + [H]", "bond_dissociation_enthalpy_kcal_per_mol": 92.9}